Relaxed molecules: computed positions (Å); atoms in the order of the SMILES, hydrogens last

CS(=O)(=O)[C@@H]1C=C[C@@H](CN)C=C1

C1: at (2.88, -0.37, -0.57)
S2: at (2.75, 0.80, 0.74)
O3: at (3.20, 2.07, 0.25)
O4: at (3.35, 0.23, 1.91)
C5: at (0.98, 0.93, 1.05)
C6: at (0.44, -0.38, 1.54)
C7: at (-0.52, -1.05, 0.90)
C8: at (-1.18, -0.57, -0.36)
C9: at (-2.71, -0.56, -0.19)
N10: at (-3.36, -0.31, -1.48)
C11: at (-0.68, 0.77, -0.79)
C12: at (0.27, 1.46, -0.16)
H13: at (3.95, -0.46, -0.77)
H14: at (2.36, 0.01, -1.45)
H15: at (2.48, -1.33, -0.25)
H16: at (0.98, 1.67, 1.85)
H17: at (0.88, -0.77, 2.45)
H18: at (-0.87, -1.99, 1.31)
H19: at (-0.97, -1.30, -1.16)
H20: at (-3.02, -1.50, 0.28)
H21: at (-2.98, 0.25, 0.49)
H22: at (-4.34, -0.11, -1.35)
H23: at (-3.30, -1.13, -2.07)
H24: at (-1.18, 1.21, -1.66)
H25: at (0.58, 2.43, -0.51)

Angles: C1–S2–O3 108°, C1–S2–O4 108°, C1–S2–C5 104°, O3–S2–O4 120°, O3–S2–C5 108°, O4–S2–C5 107°, S2–C5–C6 110°, S2–C5–C12 111°, C6–C5–C12 114°, C5–C6–C7 123°, C6–C7–C8 124°, C7–C8–C9 110°, C7–C8–C11 112°, C9–C8–C11 111°, C8–C9–N10 110°, C8–C11–C12 125°, C5–C12–C11 122°

CC(C)[C@H](CN(C)C)C(=O)O

C1: at (-0.70, 0.37, -2.58)
C2: at (-1.12, 1.06, -1.28)
C3: at (-2.50, 0.59, -0.83)
C4: at (-0.06, 0.89, -0.19)
C5: at (0.01, -0.53, 0.38)
N6: at (1.20, -0.74, 1.22)
C7: at (2.39, -0.93, 0.41)
C8: at (1.00, -1.89, 2.09)
C9: at (-0.24, 1.93, 0.92)
O10: at (-0.94, 2.90, 0.81)
O11: at (0.48, 1.71, 2.03)
H12: at (-1.42, 0.57, -3.37)
H13: at (0.28, 0.72, -2.92)
H14: at (-0.64, -0.72, -2.46)
H15: at (-1.18, 2.13, -1.47)
H16: at (-2.52, -0.50, -0.69)
H17: at (-3.24, 0.83, -1.59)
H18: at (-2.79, 1.07, 0.09)
H19: at (0.92, 1.13, -0.64)
H20: at (-0.02, -1.26, -0.43)
H21: at (-0.86, -0.70, 1.01)
H22: at (3.25, -1.06, 1.06)
H23: at (2.31, -1.81, -0.24)
H24: at (2.57, -0.06, -0.22)
H25: at (1.89, -2.02, 2.71)
H26: at (0.15, -1.71, 2.74)
H27: at (0.83, -2.81, 1.52)
H28: at (0.95, 0.85, 1.93)

Angles: C1–C2–C3 111°, C1–C2–C4 111°, C3–C2–C4 112°, C2–C4–C5 114°, C2–C4–C9 111°, C5–C4–C9 111°, C4–C5–N6 112°, C5–N6–C7 111°, C5–N6–C8 110°, C7–N6–C8 110°, C4–C9–O10 123°, C4–C9–O11 115°, O10–C9–O11 121°

CC(C)[C@H]1N[C@H]1[SiH3]

C1: at (-0.91, 1.66, 1.34)
C2: at (-0.50, 0.34, 0.71)
C3: at (-1.62, -0.69, 0.76)
C4: at (-0.07, 0.57, -0.72)
N5: at (1.29, 1.06, -0.93)
C6: at (0.91, -0.29, -1.44)
Si7: at (1.83, -1.73, -0.70)
H8: at (-1.77, 2.08, 0.82)
H9: at (-0.10, 2.38, 1.30)
H10: at (-1.19, 1.52, 2.39)
H11: at (0.37, -0.05, 1.25)
H12: at (-1.93, -0.87, 1.79)
H13: at (-1.31, -1.64, 0.32)
H14: at (-2.49, -0.33, 0.21)
H15: at (-0.84, 1.01, -1.35)
H16: at (1.32, 1.71, -1.70)
H17: at (0.74, -0.36, -2.51)
H18: at (1.05, -2.97, -0.87)
H19: at (2.10, -1.52, 0.73)
H20: at (3.12, -1.89, -1.41)

Angles: C1–C2–C3 112°, C1–C2–C4 110°, C3–C2–C4 110°, C2–C4–N5 117°, C2–C4–C6 124°, N5–C4–C6 61°, C4–N5–C6 61°, C4–C6–N5 59°, C4–C6–Si7 125°, N5–C6–Si7 116°

OB(O)CO/C=C/c1ccccc1

O1: at (-0.03, 2.99, 3.90)
B2: at (0.40, 1.70, 3.91)
O3: at (0.87, 1.14, 5.05)
C4: at (0.36, 0.81, 2.60)
O5: at (-0.16, 1.62, 1.54)
C6: at (-0.26, 1.05, 0.32)
C7: at (0.07, -0.21, -0.01)
C8: at (-0.07, -0.74, -1.37)
C9: at (-0.18, -2.13, -1.55)
C10: at (-0.33, -2.68, -2.81)
C11: at (-0.38, -1.86, -3.93)
C12: at (-0.26, -0.48, -3.78)
C13: at (-0.10, 0.07, -2.51)
H14: at (-0.33, 3.23, 3.02)
H15: at (0.85, 1.75, 5.79)
H16: at (1.36, 0.45, 2.33)
H17: at (-0.27, -0.07, 2.74)
H18: at (-0.66, 1.75, -0.40)
H19: at (0.42, -0.90, 0.74)
H20: at (-0.14, -2.77, -0.68)
H21: at (-0.41, -3.75, -2.92)
H22: at (-0.50, -2.28, -4.92)
H23: at (-0.28, 0.17, -4.64)
H24: at (0.03, 1.14, -2.41)

Angles: O1–B2–O3 121°, O1–B2–C4 121°, O3–B2–C4 118°, B2–C4–O5 108°, C4–O5–C6 117°, O5–C6–C7 127°, C6–C7–C8 123°, C7–C8–C9 119°, C7–C8–C13 123°, C9–C8–C13 118°, C8–C9–C10 121°, C9–C10–C11 120°, C10–C11–C12 120°, C11–C12–C13 120°, C8–C13–C12 121°